**Isomers of C5H8N2O3Si (computed, isolated molecules, 298.15 K, machine-learned potential, ±0.2 kcal/mol)**

isomer	ΔH relative to the lowest isomer listed (kcal/mol)
NC(=O)[C@H]1C(=O)NC(=O)[C@H]1[SiH3]	0.3
NC(=O)[C@H]1C(=O)NC(=O)[C@@H]1[SiH3]	0.0